Bond dissociation enthalpies, computed (isolated molecules, 298.15 K, ±2 kJ/mol):

**NCc1nccc(Cc2ccccc2)n1**

bond: radicals formed | bond dissociation enthalpy (kJ/mol)
- C-N: amino radical, [NH2] + [CH2]c1nccc(Cc2ccccc2)n1 | 318.7
- C-H: N[CH]c1nccc(Cc2ccccc2)n1 + hydrogen atom, [H] | 319.1
- C-H: NCc1nccc([CH]c2ccccc2)n1 + hydrogen atom, [H] | 343.7
- C-C: NCc1n[c]ccn1 + benzyl radical, [CH2]c1ccccc1 | 364.8
- C-C: [CH2]c1ccnc(CN)n1 + phenyl radical, [c]1ccccc1 | 388.2
- C-C: [CH2]N + [c]1nccc(Cc2ccccc2)n1 | 395.9
- N-H: [NH]Cc1nccc(Cc2ccccc2)n1 + hydrogen atom, [H] | 416.5
- C-H: NCc1n[c]cc(Cc2ccccc2)n1 + hydrogen atom, [H] | 445.6
- C-H: NCc1nccc(Cc2c[c]ccc2)n1 + hydrogen atom, [H] | 471.0
- C-H: NCc1nccc(Cc2[c]cccc2)n1 + hydrogen atom, [H] | 471.4
- C-H: NCc1nccc(Cc2cc[c]cc2)n1 + hydrogen atom, [H] | 472.5
- C-H: NCc1nc[c]c(Cc2ccccc2)n1 + hydrogen atom, [H] | 479.1

**NCc1nccc(O)n1**

- C-H: N[CH]c1nccc(O)n1 + hydrogen atom, [H] | 319.8
- C-N: amino radical, [NH2] + [CH2]c1nccc(O)n1 | 320.2
- C-C: [CH2]N + Oc1ccn[c]n1 | 398.8
- N-H: [NH]Cc1nccc(O)n1 + hydrogen atom, [H] | 418.5
- O-H: NCc1nccc([O])n1 + hydrogen atom, [H] | 429.7
- C-H: NCc1n[c]cc(O)n1 + hydrogen atom, [H] | 450.7
- C-O: NCc1n[c]ccn1 + hydroxyl radical, [OH] | 485.6
- C-H: NCc1nc[c]c(O)n1 + hydrogen atom, [H] | 486.8

**Nc1ccnc(Br)n1**

- C-Br: Nc1ccn[c]n1 + bromine atom, [Br] | 325.8
- N-H: [NH]c1ccnc(Br)n1 + hydrogen atom, [H] | 424.5
- C-H: Nc1c[c]nc(Br)n1 + hydrogen atom, [H] | 452.5
- C-N: amino radical, [NH2] + Brc1n[c]ccn1 | 456.1
- C-H: Nc1[c]cnc(Br)n1 + hydrogen atom, [H] | 481.1

**Nc1ccnc(C(=O)O)n1**

- C-C: Nc1ccn[c]n1 + O=[C]O | 417.9
- N-H: [NH]c1ccnc(C(=O)O)n1 + hydrogen atom, [H] | 431.0
- C-H: Nc1c[c]nc(C(=O)O)n1 + hydrogen atom, [H] | 455.9
- C-N: amino radical, [NH2] + O=C(O)c1n[c]ccn1 | 460.1
- C-O: Nc1ccnc([C]=O)n1 + hydroxyl radical, [OH] | 463.1
- O-H: Nc1ccnc(C([O])=O)n1 + hydrogen atom, [H] | 464.0
- C-H: Nc1[c]cnc(C(=O)O)n1 + hydrogen atom, [H] | 480.3

**Nc1ccnc(C(F)(F)F)n1**

- N-H: [NH]c1ccnc(C(F)(F)F)n1 + hydrogen atom, [H] | 425.9
- C-C: Nc1ccn[c]n1 + F[C](F)F | 433.5
- C-H: Nc1c[c]nc(C(F)(F)F)n1 + hydrogen atom, [H] | 453.4
- C-N: amino radical, [NH2] + FC(F)(F)c1n[c]ccn1 | 457.8
- C-H: Nc1[c]cnc(C(F)(F)F)n1 + hydrogen atom, [H] | 480.1
- C-F: Nc1ccnc([C](F)F)n1 + fluorine atom, [F] | 496.1

**Nc1ccnc(C=O)n1**

- C-H: Nc1ccnc([C]=O)n1 + hydrogen atom, [H] | 383.4
- C-C: Nc1ccn[c]n1 + formyl radical, [CH]=O | 383.4
- N-H: [NH]c1ccnc(C=O)n1 + hydrogen atom, [H] | 426.5
- C-H: Nc1c[c]nc(C=O)n1 + hydrogen atom, [H] | 451.7
- C-N: amino radical, [NH2] + O=Cc1n[c]ccn1 | 454.4
- C-H: Nc1[c]cnc(C=O)n1 + hydrogen atom, [H] | 478.2

**Nc1ccnc(CO)n1**

- C-H: Nc1ccnc([CH]O)n1 + hydrogen atom, [H] | 338.4
- C-O: [CH2]c1nccc(N)n1 + hydroxyl radical, [OH] | 363.8
- C-C: Nc1ccn[c]n1 + [CH2]O | 419.7
- N-H: [NH]c1ccnc(CO)n1 + hydrogen atom, [H] | 422.8
- C-H: Nc1c[c]nc(CO)n1 + hydrogen atom, [H] | 452.3
- C-N: amino radical, [NH2] + OCc1n[c]ccn1 | 453.0
- O-H: Nc1ccnc(C[O])n1 + hydrogen atom, [H] | 458.1
- C-H: Nc1[c]cnc(CO)n1 + hydrogen atom, [H] | 480.3

**Nc1ccnc(Cc2ccccc2)n1**

- C-H: Nc1ccnc([CH]c2ccccc2)n1 + hydrogen atom, [H] | 346.5
- C-C: Nc1ccn[c]n1 + benzyl radical, [CH2]c1ccccc1 | 374.1
- C-C: [CH2]c1nccc(N)n1 + phenyl radical, [c]1ccccc1 | 392.1
- N-H: [NH]c1ccnc(Cc2ccccc2)n1 + hydrogen atom, [H] | 419.6
- C-H: Nc1c[c]nc(Cc2ccccc2)n1 + hydrogen atom, [H] | 448.0
- C-N: amino radical, [NH2] + [c]1ccnc(Cc2ccccc2)n1 | 448.2
- C-H: Nc1ccnc(Cc2c[c]ccc2)n1 + hydrogen atom, [H] | 470.1
- C-H: Nc1ccnc(Cc2cc[c]cc2)n1 + hydrogen atom, [H] | 471.7
- C-H: Nc1ccnc(Cc2[c]cccc2)n1 + hydrogen atom, [H] | 472.1
- C-H: Nc1[c]cnc(Cc2ccccc2)n1 + hydrogen atom, [H] | 478.4